**Reaction enthalpies from bond strengths (computed, gas phase, 298.15 K, bond dissociation enthalpies in kJ/mol, ±3 kJ/mol)**

COc1ccncc1C#Cc1nnncc1S(C)(=O)=O + F → COc1ccncc1F + C#Cc1nnncc1S(C)(=O)=O; broken C-C in COc1ccncc1C#Cc1nnncc1S(C)(=O)=O 606.0, F-H in F 570.3; formed C-F in COc1ccncc1F 511.5, C-H in C#Cc1nnncc1S(C)(=O)=O 563.4; ΔH 1176.3 - 1074.9 = 101.4 kJ/mol